Computed proton affinities (isolated molecules, 298.15 K, ±0.5 kcal/mol)

**CC(=O)CC(O)CN**

ion formed: atom, proton affinity (kcal/mol)
CC(=O)CC(O)C[NH3+]: N, 230.5

**CN1CCOC(C#N)C1**

C[NH+]1CCOC(C#N)C1: N, 218.1
CN1CCOC(C#[NH+])C1: N, 192.3
CN1CC[OH+]C(C#N)C1: O, 182.9

**C=Cc1oc(OC)cc1Cc1ccccc1**

C=Cc1oc([OH+]C)cc1Cc1ccccc1: O, 181.5

**OCc1ccoc1**

[OH2+]Cc1ccoc1: O, 189.0

**ClC1C=N1**

ClC1C=[NH+]1: N, 184.2